Conformers, computed (gas phase, atoms numbered as in the SMILES, hydrogens last, ±0.004 eV)

C[C@]12C[C@@H](OC(F)(F)F)N[C@]1(NCF)[C@H](CCO)S[C@@H](C(=O)O)O2

conformer	shape	ΔE (eV)
1	C3-C4-O5-C6 -94°; C4-O5-C6-F7 -65°; N10-C11-N12-C13 -49°; C11-N12-C13-F14 -60°; C11-C15-C16-C17 81°; hydrogen bond N12-H···O22 1.96 Å	0.000
2	C3-C4-O5-C6 -156°; C4-O5-C6-F7 66°; N10-C11-N12-C13 59°; C11-N12-C13-F14 78°; C11-C15-C16-C17 -165°; hydrogen bond O23-H···O24 1.98 Å	0.060
3	C3-C4-O5-C6 -92°; C4-O5-C6-F7 57°; N10-C11-N12-C13 -52°; C11-N12-C13-F14 -70°; C11-C15-C16-C17 170°; C1 on C2 axial; C3 on C2 equatorial; N10 on C11 equatorial; N12 on C11 axial; C16 on C15 axial; C21 on C20 equatorial	0.087
4	C3-C4-O5-C6 -93°; C4-O5-C6-F7 -63°; N10-C11-N12-C13 -50°; C11-N12-C13-F14 -68°; C11-C15-C16-C17 175°; C1 on C2 axial; C3 on C2 equatorial; N10 on C11 equatorial; N12 on C11 axial; C16 on C15 axial; C21 on C20 equatorial	0.110
5	C3-C4-O5-C6 -88°; C4-O5-C6-F7 57°; N10-C11-N12-C13 -165°; C11-N12-C13-F14 72°; C11-C15-C16-C17 172°	0.302

C[C@]12C[C@H](S(C)(=O)=O)N[C@H]1C[C@H](C(=O)c1ccncn1)O2

conformer	shape	ΔE (eV)
1	C3-C4-S5-C6 -176°; C11-C12-C13-O14 -104°; C12-C13-C15-C16 -178°	0.000
2	C3-C4-S5-C6 -62°; C11-C12-C13-O14 -99°; C12-C13-C15-C16 177°	0.039
3	C3-C4-S5-C6 172°; C11-C12-C13-O14 -98°; C12-C13-C15-C16 178°	0.051